Proton affinities (calculated, gas phase, 298.15 K, ±0.5 kcal/mol)

COc1ccc(C(CCC(C)=O)OC(C)=O)cc1:

ion formed: atom | proton affinity (kcal/mol)
- COc1ccc(C(CCC(C)=[OH+])OC(C)=O)cc1: O | 218.7
- COc1ccc(C(CCC(C)=O)OC(C)=[OH+])cc1: O | 218.6
- C[OH+]c1ccc(C(CCC(C)=O)OC(C)=O)cc1: O | 189.1

CP(C)(=O)CC#N:

- CP(C)(=[OH+])CC#N: O | 208.3
- CP(C)(=O)CC#[NH+]: N | 190.0

O=C(O)C(NB(O)O)C1CO1:

- O=C(O)C([NH2+]B(O)O)C1CO1: N | 210.9
- OB(O)NC(C(O)=[OH+])C1CO1: O | 199.5
- O=C(O)C(NB(O)O)C1C[OH+]1: O | 192.7
- O=C(O)C(NB(O)[OH2+])C1CO1: O | 190.4